# Calculated reaction thermochemistry (isolated molecules, 298.15 K, from a machine-learned potential, ±0.04 eV)

{"reaction": "CC(C)(C)c1oc(Cl)cc1F + chlorine, ClCl = CC(C)(C)c1oc(Cl)c(Cl)c1F + hydrogen chloride, Cl", "type": "chlorination of the aromatic ring", "heat_of_reaction_ev": -1.053, "gibbs_energy_of_reaction_ev": -1.036}
{"reaction": "CC(C)(C)c1oc(Cl)cc1F + chlorine, ClCl = CC(C)(CCl)c1oc(Cl)cc1F + hydrogen chloride, Cl", "type": "chlorination of a saturated carbon", "heat_of_reaction_ev": -1.223, "gibbs_energy_of_reaction_ev": -1.191}
{"reaction": "CC(C)(C)c1oc(Cl)cc1F + methane, C = isobutane, CC(C)C + Cc1oc(Cl)cc1F", "type": "exchange of groups with methane", "heat_of_reaction_ev": 0.170, "gibbs_energy_of_reaction_ev": 0.070}
{"reaction": "CC(C)(C)c1oc(Cl)cc1F + nitric acid, O[N+](=O)[O-] = CC(C)(C)c1oc(Cl)c([N+](=O)[O-])c1F + water, O", "type": "nitration of the aromatic ring with nitric acid", "heat_of_reaction_ev": -0.900, "gibbs_energy_of_reaction_ev": -0.841}
{"reaction": "CC(C)(C)c1oc(N)cc1C(F)(F)F + methane, C = Cc1cc(N)oc1C(C)(C)C + fluoroform, FC(F)F", "type": "exchange of groups with methane", "heat_of_reaction_ev": 0.242, "gibbs_energy_of_reaction_ev": 0.125}
{"reaction": "CC(C)(C)c1oc(N)cc1C(F)(F)F + chlorine, ClCl = CC(C)(CCl)c1oc(N)cc1C(F)(F)F + hydrogen chloride, Cl", "type": "chlorination of a saturated carbon", "heat_of_reaction_ev": -1.236, "gibbs_energy_of_reaction_ev": -1.204}
{"reaction": "CC(C)(C)c1oc(N)cc1C(F)(F)F + nitric acid, O[N+](=O)[O-] = CC(C)(C)c1oc(N)c([N+](=O)[O-])c1C(F)(F)F + water, O", "type": "nitration of the aromatic ring with nitric acid", "heat_of_reaction_ev": -1.237, "gibbs_energy_of_reaction_ev": -1.132}
{"reaction": "CC(C)(C)c1oc(N)cc1C(F)(F)F + chlorine, ClCl = CC(C)(C)c1oc(N)c(Cl)c1C(F)(F)F + hydrogen chloride, Cl", "type": "chlorination of the aromatic ring", "heat_of_reaction_ev": -1.060, "gibbs_energy_of_reaction_ev": -1.032}
{"reaction": "CC(C)(C)c1oc(N)cc1C(F)(F)F + methane, C = isobutane, CC(C)C + Cc1oc(N)cc1C(F)(F)F", "type": "exchange of groups with methane", "heat_of_reaction_ev": 0.086, "gibbs_energy_of_reaction_ev": -0.036}
{"reaction": "CC(C)c1cc(-c2ccccc2)oc1CO + methane, C = propane, CCC + Cc1cc(-c2ccccc2)oc1CO", "type": "exchange of groups with methane", "heat_of_reaction_ev": 0.179, "gibbs_energy_of_reaction_ev": 0.084}
{"reaction": "CC(C)c1cc(-c2ccccc2)oc1CO = CC(C)c1cc(-c2ccccc2)oc1C=O + hydrogen, [H][H]", "type": "loss of hydrogen from the alcohol", "heat_of_reaction_ev": 0.602, "gibbs_energy_of_reaction_ev": 0.246}
{"reaction": "CC(C)c1cc(-c2ccccc2)oc1CO + methane, C = ethane, CC + CCc1cc(-c2ccccc2)oc1CO", "type": "exchange of groups with methane", "heat_of_reaction_ev": 0.182, "gibbs_energy_of_reaction_ev": 0.129}
{"reaction": "CC(C)c1cc(-c2ccccc2)oc1CO + chlorine, ClCl = CC(C)c1cc(-c2ccccc2)oc1C(O)Cl + hydrogen chloride, Cl", "type": "chlorination of a saturated carbon", "heat_of_reaction_ev": -1.395, "gibbs_energy_of_reaction_ev": -1.349}
{"reaction": "CC(C)c1cc(-c2ccccc2)oc1CO + nitric acid, O[N+](=O)[O-] = CC(C)c1cc(-c2ccccc2[N+](=O)[O-])oc1CO + water, O", "type": "nitration of the aromatic ring with nitric acid", "heat_of_reaction_ev": -1.113, "gibbs_energy_of_reaction_ev": -1.031}
{"reaction": "CC(C)c1cc(-c2ccccc2)oc1CO + chlorine, ClCl = CC(C)c1c(CO)oc(-c2ccccc2)c1Cl + hydrogen chloride, Cl", "type": "chlorination of the aromatic ring", "heat_of_reaction_ev": -1.126, "gibbs_energy_of_reaction_ev": -1.070}
{"reaction": "CC(C)c1cc(-c2ccccc2)oc1CO + chlorine, ClCl = CC(C)c1cc(-c2cccc(Cl)c2)oc1CO + hydrogen chloride, Cl", "type": "chlorination of the aromatic ring", "heat_of_reaction_ev": -1.274, "gibbs_energy_of_reaction_ev": -1.245}
{"reaction": "CC(C)c1cc(-c2ccccc2)oc1CO + chlorine, ClCl = CC(C)(Cl)c1cc(-c2ccccc2)oc1CO + hydrogen chloride, Cl", "type": "chlorination of a saturated carbon", "heat_of_reaction_ev": -1.371, "gibbs_energy_of_reaction_ev": -1.287}
{"reaction": "CC(C)c1cc(Br)oc1N + chlorine, ClCl = CC(C)c1c(N)oc(Br)c1Cl + hydrogen chloride, Cl", "type": "chlorination of the aromatic ring", "heat_of_reaction_ev": -1.150, "gibbs_energy_of_reaction_ev": -1.124}
{"reaction": "CC(C)c1cc(Br)oc1N + nitric acid, O[N+](=O)[O-] = CC(C)c1c(N)oc(Br)c1[N+](=O)[O-] + water, O", "type": "nitration of the aromatic ring with nitric acid", "heat_of_reaction_ev": -1.054, "gibbs_energy_of_reaction_ev": -0.986}
{"reaction": "CC(C)c1cc(Br)oc1N + chlorine, ClCl = CC(CCl)c1cc(Br)oc1N + hydrogen chloride, Cl", "type": "chlorination of a saturated carbon", "heat_of_reaction_ev": -1.324, "gibbs_energy_of_reaction_ev": -1.277}
{"reaction": "CC(C)c1cc(Br)oc1N + chlorine, ClCl = CC(C)(Cl)c1cc(Br)oc1N + hydrogen chloride, Cl", "type": "chlorination of a saturated carbon", "heat_of_reaction_ev": -1.464, "gibbs_energy_of_reaction_ev": -1.389}
{"reaction": "CC(C)c1cc(Br)oc1N + hydrogen chloride, Cl = CC(C)c1cc(Cl)oc1N + hydrogen bromide, Br", "type": "exchange of bromine for chlorine", "heat_of_reaction_ev": 0.037, "gibbs_energy_of_reaction_ev": 0.040}